**Enthalpies of homolysis of C#CCCC(=O)OO, calculated (gas phase, 298.15 K, some bonds left out, ±1.9 kJ/mol)**

| bond | radicals formed | enthalpy of homolysis (kJ/mol) |
| --- | --- | --- |
| C-C | [C]#C + [CH2]CC(=O)OO | 521.8 |
| C-C | C#C[CH2] + [CH2]C(=O)OO | 312.1 |
| C-O | C#CCC[C]=O + [O]O | 343.3 |
| O-O | C#CCCC([O])=O + [OH] (hydroxyl radical) | 193.2 |
| C-H | [C]#CCCC(=O)OO + [H] (hydrogen atom) | 558.8 |
| C-H | C#C[CH]CC(=O)OO + [H] (hydrogen atom) | 375.3 |
| C-H | C#CC[CH]C(=O)OO + [H] (hydrogen atom) | 398.1 |
| O-H | C#CCCC(=O)O[O] + [H] (hydrogen atom) | 405.7 |